Computed deprotonation enthalpies (isolated molecules, 298.15 K, ±1.8 kJ/mol):

**C#CCC(=O)CC(N)=O**

ion formed: atom | deprotonation enthalpy (kJ/mol)
- C#C[CH-]C(=O)CC(N)=O: C | 1405
- C#CCC(=O)[CH-]C(N)=O: C | 1406
- C#CCC(=O)CC([NH-])=O: N | 1464
- [C-]#CCC(=O)CC(N)=O: C | 1534

**C#CCC(=O)CCl**

- C#C[CH-]C(=O)CCl: C | 1430
- C#CCC(=O)[CH-]Cl: C | 1473
- [C-]#CCC(=O)CCl: C | 1539

**C#CCC(=O)CN**

- C#C[CH-]C(=O)CN: C | 1452
- C#CCC(=O)[CH-]N: C | 1504
- [C-]#CCC(=O)CN: C | 1545
- C#CCC(=O)C[NH-]: N | 1593